## Computed electron affinities of radicals (isolated molecules, 298.15 K, ±0.6 kcal/mol)

| radical | anion | electron affinity (kcal/mol) |
| --- | --- | --- |
| [CH2]S(=O)(=O)CC(=O)c1ccccc1 | [CH2-]S(=O)(=O)CC(=O)c1ccccc1 | 59.1 |
| CS(=O)(=O)[CH]C(=O)c1ccccc1 | CS(=O)(=O)[CH-]C(=O)c1ccccc1 | 76.5 |